**Bond dissociation enthalpy by substituent (computed, isolated molecules, 298.15 K, ±0.02 eV)**

substituent	molecule	product	bond dissociation enthalpy (eV)
cyclopropyl	CS(=O)CCCC1CC1	CS(=O)C[CH]CC1CC1 + [H]	4.240
carboxy	CS(=O)CCCC(=O)O	CS(=O)C[CH]CC(=O)O + [H]	4.156
4-(trifluoromethyl)phenyl	CS(=O)CCCc1ccc(C(F)(F)F)cc1	CS(=O)C[CH]Cc1ccc(C(F)(F)F)cc1 + [H]	4.195
formyl	CS(=O)CCCC=O	CS(=O)C[CH]CC=O + [H]	4.204
bromo	CS(=O)CCCBr	CS(=O)C[CH]CBr + [H]	4.138
4-chlorophenyl	CS(=O)CCCc1ccc(Cl)cc1	CS(=O)C[CH]Cc1ccc(Cl)cc1 + [H]	4.207
dihydroxyboryl	CS(=O)CCCB(O)O	CS(=O)C[CH]CB(O)O + [H]	4.157
methoxy	COCCCS(C)=O	COC[CH]CS(C)=O + [H]	4.289
4-nitrophenyl	CS(=O)CCCc1ccc([N+](=O)[O-])cc1	CS(=O)C[CH]Cc1ccc([N+](=O)[O-])cc1 + [H]	4.212
H	CCCS(C)=O	C[CH]CS(C)=O + [H]	4.214